Calculated geometry of CO[C@](C)(O)NC(C)=O, C5H11NO3 (isolated molecules, Å, at the energy minimum)

20
CO[C@](C)(O)NC(C)=O
C -0.879 -1.731 -1.780
O -0.648 -0.326 -1.827
C 0.288 0.138 -0.918
C 0.621 1.565 -1.300
O 1.407 -0.682 -0.929
N -0.334 0.095 0.422
C 0.371 0.198 1.571
C -0.429 0.315 2.841
O 1.599 0.187 1.591
H -0.030 -2.276 -2.182
H -1.760 -1.906 -2.390
H -1.067 -2.066 -0.760
H -0.286 2.166 -1.337
H 1.306 1.981 -0.564
H 1.095 1.563 -2.277
H 1.888 -0.484 -0.107
H -1.330 0.225 0.444
H -0.186 1.263 3.314
H -0.125 -0.482 3.515
H -1.502 0.259 2.674

Rotational constants (GHz): 2.623, 1.136, 1.027